Bond dissociation enthalpy by substituent, calculated (isolated molecules, 298.15 K, ±0.6 kcal/mol)

substituent: molecule | product | bond dissociation enthalpy (kcal/mol)
- trimethylsilyl: C[Si](C)(C)NC(C(=O)O)C(F)F | C[Si](C)(C)N[CH]C(F)F + O=[C]O | 81.8
- dimethylphosphino: CP(C)NC(C(=O)O)C(F)F | CP(C)N[CH]C(F)F + O=[C]O | 82.2
- isopropyl: CC(C)NC(C(=O)O)C(F)F | CC(C)N[CH]C(F)F + O=[C]O | 82.3
- dihydroxyboryl: O=C(O)C(NB(O)O)C(F)F | O=[C]O + OB(O)N[CH]C(F)F | 82.4
- dimethylamino: CN(C)NC(C(=O)O)C(F)F | CN(C)N[CH]C(F)F + O=[C]O | 82.6
- cyclopropyl: O=C(O)C(NC1CC1)C(F)F | O=[C]O + FC(F)[CH]NC1CC1 | 83.6
- H: NC(C(=O)O)C(F)F | N[CH]C(F)F + O=[C]O | 84.3

- carbamoyl: NC(=O)c1cscc1O | NC(=O)c1[c]scc1O + [H] | 116.4
- benzyl: Oc1cscc1Cc1ccccc1 | Oc1cs[c]c1Cc1ccccc1 + [H] | 117.5
- isopropyl: CC(C)c1cscc1O | CC(C)c1[c]scc1O + [H] | 117.6
- dimethylamino: CN(C)c1cscc1O | CN(C)c1[c]scc1O + [H] | 117.8
- cyclopropyl: Oc1cscc1C1CC1 | Oc1cs[c]c1C1CC1 + [H] | 117.8
- acetamido: CC(=O)Nc1cscc1O | CC(=O)Nc1[c]scc1O + [H] | 117.8
- phenyl: Oc1cscc1-c1ccccc1 | Oc1cs[c]c1-c1ccccc1 + [H] | 117.8
- formyl: O=Cc1cscc1O | O=Cc1[c]scc1O + [H] | 118.0
- methylthio: CSc1cscc1O | CSc1[c]scc1O + [H] | 118.3
- ethynyl: C#Cc1cscc1O | C#Cc1[c]scc1O + [H] | 118.7
- cyano: N#Cc1cscc1O | N#Cc1[c]scc1O + [H] | 119.5
- chloro: Oc1cscc1Cl | Oc1cs[c]c1Cl + [H] | 119.5

- H: CNC(=O)Cc1ccc(C)cc1 | CNC(=O)[CH]c1ccc(C)cc1 + [H] | 85.9
- cyanomethyl: Cc1ccc(CC(=O)NCCC#N)cc1 | Cc1ccc([CH]C(=O)NCCC#N)cc1 + [H] | 86.2
- methoxy: COCNC(=O)Cc1ccc(C)cc1 | COCNC(=O)[CH]c1ccc(C)cc1 + [H] | 87.5
- oxiranyl: Cc1ccc(CC(=O)NCC2CO2)cc1 | Cc1ccc([CH]C(=O)NCC2CO2)cc1 + [H] | 87.9
- acetoxy: CC(=O)OCNC(=O)Cc1ccc(C)cc1 | CC(=O)OCNC(=O)[CH]c1ccc(C)cc1 + [H] | 88.1
- carbamoyl: Cc1ccc(CC(=O)NCC(N)=O)cc1 | Cc1ccc([CH]C(=O)NCC(N)=O)cc1 + [H] | 88.7
- hydroxymethyl: Cc1ccc(CC(=O)NCCO)cc1 | Cc1ccc([CH]C(=O)NCCO)cc1 + [H] | 88.9